## Calculated heats of reaction (isolated molecules, 298.15 K, machine-learned potential, ±3 kJ/mol)

reaction: type; ΔH (kJ/mol); Gibbs energy of reaction (kJ/mol)
CC(=O)c1cscn1 + methanol, CO = COC(C)(O)c1cscn1: addition of methanol to the carbonyl group; -29.4; 26.9
CC(=O)c1cscn1 + hydroxylamine, NO = CC(=NO)c1cscn1 + water, O: oxime formation; -43.1; -37.2
CC(=O)c1cscn1 + methane, C = ethane, CC + O=Cc1cscn1: exchange of groups with methane; 43.6; 41.4
CC(=O)c1cscn1 + hydrogen cyanide, C#N = CC(O)(C#N)c1cscn1: addition of hydrogen cyanide to the carbonyl group; -33.1; 15.7
CC(=O)c1cscn1 + chlorine, ClCl = CC(=O)c1csc(Cl)n1 + hydrogen chloride, Cl: chlorination of the aromatic ring; -110.9; -108.9
CC(=O)c1cscn1 + chlorine, ClCl = CC(=O)c1ncsc1Cl + hydrogen chloride, Cl: chlorination of the aromatic ring; -91.0; -88.5
CC(=O)c1cscn1 + nitric acid, O[N+](=O)[O-] = CC(=O)c1ncsc1[N+](=O)[O-] + water, O: nitration of the aromatic ring with nitric acid; -67.2; -61.9
CC(=O)c1cscn1 + hydrogen, [H][H] = CC(O)c1cscn1: hydrogenation of the C=O bond; -53.1; -15.5
CC(=O)c1nc(Br)cs1 + hydroxylamine, NO = CC(=NO)c1nc(Br)cs1 + water, O: oxime formation; -49.4; -42.3
CC(=O)c1nc(Br)cs1 + methane, C = ethane, CC + O=Cc1nc(Br)cs1: exchange of groups with methane; 46.5; 44.8
CC(=O)c1nc(Br)cs1 + hydrogen chloride, Cl = CC(=O)c1nc(Cl)cs1 + hydrogen bromide, Br: exchange of bromine for chlorine; 3.9; 3.9
CC(=O)c1nc(Br)cs1 + hydrogen, [H][H] = CC(O)c1nc(Br)cs1: hydrogenation of the C=O bond; -53.4; -15.1
CC(=O)c1nc(Br)cs1 + methanol, CO = COC(C)(O)c1nc(Br)cs1: addition of methanol to the carbonyl group; -32.8; 24.7
CC(=O)c1nc(Br)cs1 + hydrogen cyanide, C#N = CC(O)(C#N)c1nc(Br)cs1: addition of hydrogen cyanide to the carbonyl group; -27.4; 22.5
CC(=O)c1nc(Br)cs1 + water, O = CC(O)(O)c1nc(Br)cs1: hydration of the carbonyl group; -13.1; 37.6
CC(=O)c1nc(Br)cs1 + methylamine, CN = CN=C(C)c1nc(Br)cs1 + water, O: imine formation with methylamine; -12.6; -8.2